One bond to hydrogen stretched or pressed, computed positions (Å) and forces (eV/Å, ±0.009). Atoms in the order of the SMILES, hydrogens last

| molecule | bond | relaxed length (Å) | length (Å) | force on H, away from its neighbour (eV/Å) | energy above the relaxed shape (eV) |
| --- | --- | --- | --- | --- | --- |
| C=C[C@H](N/C=C\Cl)C(C)=O | N4–H15 | 1.010 | 1.213 | -4.830 | 0.602 |
| C#CC/C=C\C(=O)OCNC(C)=O | C9–H19 | 1.085 | 1.302 | -4.015 | 0.534 |

## C=C[C@H](N/C=C\Cl)C(C)=O

atom x y z Fx Fy Fz
C1 0.747 -2.285 -0.127 -0.004 0.013 -0.002
C2 -0.124 -1.290 0.025 -0.001 -0.003 -0.032
C3 0.176 0.150 -0.314 -0.190 0.046 0.120
N4 -0.060 1.057 0.782 -3.881 1.933 0.046
C5 0.512 0.814 2.008 -0.210 0.029 -0.166
C6 0.088 1.294 3.180 0.022 0.026 0.106
Cl7 -1.342 2.261 3.282 -0.016 0.005 0.012
C8 -0.725 0.564 -1.477 -0.055 0.034 0.013
C9 -0.316 0.094 -2.843 -0.039 0.030 0.004
O10 -1.720 1.223 -1.276 0.015 -0.023 -0.063
H11 0.492 -3.302 0.133 0.010 0.001 0.007
H12 1.741 -2.103 -0.516 0.000 -0.007 0.002
H13 -1.114 -1.475 0.429 -0.006 0.005 0.001
H14 1.216 0.218 -0.647 0.019 0.028 -0.005
H15 -1.167 1.552 0.780 4.351 -2.101 -0.027
H16 1.411 0.210 1.999 -0.009 -0.006 -0.009
H17 0.604 1.130 4.109 -0.017 0.009 -0.014
H18 -1.133 0.241 -3.543 0.008 -0.007 -0.003
H19 -0.017 -0.951 -2.815 0.005 -0.013 0.004
H20 0.547 0.677 -3.167 -0.001 0.000 0.007

## C#CC/C=C\C(=O)OCNC(C)=O

atom x y z Fx Fy Fz
C1 -3.286 -2.165 -4.230 -0.047 -0.054 -0.058
C2 -2.659 -1.488 -3.456 0.040 0.040 0.053
C3 -1.871 -0.683 -2.523 -0.008 -0.001 -0.038
C4 -0.416 -1.060 -2.570 -0.002 -0.002 0.022
C5 0.448 -1.079 -1.549 -0.026 0.005 0.011
C6 0.113 -0.730 -0.156 -0.085 0.026 -0.095
O7 -0.938 -0.276 0.243 0.025 0.004 -0.030
O8 1.156 -0.975 0.653 -0.151 -0.007 0.341
C9 0.907 -0.685 2.044 -2.837 -1.673 0.859
N10 0.758 0.704 2.296 -0.168 -0.204 -0.039
C11 1.826 1.485 2.657 0.074 -0.017 0.043
C12 1.532 2.957 2.787 -0.024 -0.015 -0.019
O13 2.927 1.021 2.873 -0.019 0.002 -0.007
H14 -3.850 -2.759 -4.907 0.020 0.022 0.022
H15 -2.260 -0.771 -1.513 -0.003 -0.003 0.007
H16 -1.966 0.371 -2.800 0.000 -0.006 0.007
H17 -0.041 -1.343 -3.545 0.005 0.000 -0.006
H18 1.472 -1.377 -1.718 0.021 -0.005 -0.003
H19 -0.168 -1.324 2.407 3.324 1.962 -1.104
H20 1.789 -1.040 2.562 -0.123 -0.097 0.040
H21 -0.108 1.133 2.029 -0.024 0.016 -0.013
H22 1.790 3.273 3.794 0.006 -0.001 0.009
H23 0.492 3.204 2.586 -0.008 0.006 0.004
H24 2.171 3.497 2.093 0.010 0.001 -0.003